**Deprotonation enthalpies of COC(C)(OC)c1ccc(N)cc1 (computed, gas phase, 298.15 K, machine-learned potential, ±0.6 kcal/mol)**

| ion formed | atom | deprotonation enthalpy (kcal/mol) |
| --- | --- | --- |
| COC(C)(OC)c1ccc([NH-])cc1 | N | 364.6 |